## Proton affinities, computed (isolated molecules, 298.15 K, from a machine-learned potential, ±0.5 kcal/mol)

### CS(=O)(=O)c1ccc(O)o1

| ion formed | atom | proton affinity (kcal/mol) |
| --- | --- | --- |
| CS(=O)(=[OH+])c1ccc(O)o1 | O | 196.9 |
| CS(=O)(=O)c1ccc([OH2+])o1 | O | 158.1 |

### OCCC1C=CCCC1

| ion formed | atom | proton affinity (kcal/mol) |
| --- | --- | --- |
| [OH2+]CCC1C=CCCC1 | O | 199.4 |

### CCN=CCS

| ion formed | atom | proton affinity (kcal/mol) |
| --- | --- | --- |
| CC[NH+]=CCS | N | 221.9 |

### CCC1CCN(O)C1

| ion formed | atom | proton affinity (kcal/mol) |
| --- | --- | --- |
| CCC1CC[NH+](O)C1 | N | 219.6 |
| CCC1CCN([OH2+])C1 | O | 188.0 |